Heats of reaction, computed (gas phase, 298.15 K, ±0.7 kcal/mol):

| reaction | type | heat of reaction (kcal/mol) |
| --- | --- | --- |
| COC1CCCS(=O)CO1 + O = COC1CCCSCO1 + OO | reverse of the oxidation of the sulfur atom with hydrogen peroxide | 48.8 |
| COC1(Cl)CCCSCO1 + Cl = COC1CCCSCO1 + ClCl | reverse of the chlorination of a saturated carbon | 33.7 |
| COC1CCCc2c(NC(=O)c3ncsn3)cnc([N+](=O)[O-])c21 + O = COC1CCCc2c(NC(=O)c3ncsn3)cncc21 + O[N+](=O)[O-] | reverse of the nitration of the aromatic ring with nitric acid | 27.4 |
| COC1CCNC(C)C1 + NC=O = COC1CCNC(C(N)=O)C1 + C | reverse of the exchange of groups with methane | -8.9 |
| COC1CCNC(C(N)=O)C1Cl + Cl = COC1CCNC(C(N)=O)C1 + ClCl | reverse of the chlorination of a saturated carbon | 30.7 |